## Calculated conformers of C[C@@H](CS)OC(=O)COC(F)(F)F (isolated molecules, atoms numbered as in the SMILES, hydrogens last, ±0.004 eV)

conformer  shape                                                                                     relative energy (eV)
1          C1-C2-C3-S4 -69°; C2-C3-S4-H20 -71°; C1-C2-O5-C6 157°; C2-O5-C6-O7 -3°; O5-C6-C8-O9 -19°  0.000
2          C1-C2-C3-S4 -70°; C2-C3-S4-H20 -71°; C1-C2-O5-C6 155°; C2-O5-C6-O7 2°; O5-C6-C8-O9 8°     0.005
3          C1-C2-C3-S4 -70°; C2-C3-S4-H20 -73°; C1-C2-O5-C6 157°; C2-O5-C6-O7 0°; O5-C6-C8-O9 177°   0.006
4          C1-C2-C3-S4 58°; C2-C3-S4-H20 64°; C1-C2-O5-C6 80°; C2-O5-C6-O7 2°; O5-C6-C8-O9 8°        0.007
5          C1-C2-C3-S4 -69°; C2-C3-S4-H20 -73°; C1-C2-O5-C6 157°; C2-O5-C6-O7 0°; O5-C6-C8-O9 -179°  0.014